Computed reaction thermochemistry (isolated molecules, 298.15 K, ±0.5 to 1 kcal/mol)

| reaction | reaction enthalpy (kcal/mol) | Gibbs energy of reaction (kcal/mol) |
| --- | --- | --- |
| CC(=O)CSC(Cl)CO + Cl ⇌ CC(=O)CSCCO + ClCl | 29.6 | 29.2 |
| CC(=O)CS(=O)CCO + O ⇌ CC(=O)CSCCO + OO | 51.3 | 50.2 |
| CNC(CO)OC(=O)n1c(C#N)nc(C(C)=O)c1Cl + Cl ⇌ CNC(CO)OC(=O)n1cc(C(C)=O)nc1C#N + ClCl | 15.8 | 15.5 |
| CNC(C)OC(=O)n1cc(C(C)=O)nc1C#N + CO ⇌ CNC(CO)OC(=O)n1cc(C(C)=O)nc1C#N + C | -7.3 | -4.4 |
| CSC(N)C(=O)OCCc1ccc([N+](=O)[O-])cc1 + O ⇌ CSC(N)C(=O)OCCc1ccccc1 + O[N+](=O)[O-] | 31.3 | 29.4 |
| CCc1ccccc1 + COC(=O)C(N)SC ⇌ CSC(N)C(=O)OCCc1ccccc1 + C | -7.0 | -3.0 |
| CC#N + CCC(=O)OC(C)=O ⇌ CC(=O)OC(=O)CCC#N + C | -0.1 | 1.4 |
| CC(=O)OC(=O)C(Cl)CC#N + Cl ⇌ CC(=O)OC(=O)CCC#N + ClCl | 24.7 | 24.0 |
| C=CCC1C=CCCC1 ⇌ C#CCC1C=CCCC1 + [H][H] | 39.7 | 30.9 |
| C#CCC1CCCCC1Cl ⇌ C#CCC1C=CCCC1 + Cl | 17.0 | 5.8 |
| CC + CS(=O)C=NC=O ⇌ CC(=O)N=CS(C)=O + C | -12.0 | -11.0 |
| CC(=O)N=CS(=O)CCl + Cl ⇌ CC(=O)N=CS(C)=O + ClCl | 24.5 | 23.9 |
| Cc1ccc([SiH2]OC(Cl)c2cccs2)cc1 + Cl ⇌ Cc1ccc([SiH2]OCc2cccs2)cc1 + ClCl | 29.9 | 29.2 |
| Cc1ccc([SiH2]OCc2sccc2Cl)cc1 + Cl ⇌ Cc1ccc([SiH2]OCc2cccs2)cc1 + ClCl | 29.1 | 27.9 |
| C=CC1(Cl)CCCC(C(F)(F)F)C1CO + Cl ⇌ C=CC1CCCC(C(F)(F)F)C1CO + ClCl | 29.2 | 27.6 |
| C=C + CC1CCCC(C(F)(F)F)C1CO ⇌ C=CC1CCCC(C(F)(F)F)C1CO + C | -7.1 | -6.7 |
| CN(C)CS(=O)CN(C)C + O ⇌ CN(C)CSCN(C)C + OO | 48.8 | 47.8 |
| CN(C)CSC(Cl)N(C)C + Cl ⇌ CN(C)CSCN(C)C + ClCl | 33.1 | 32.5 |
| CP(C)C=CN(CCl)CC(=O)O + Cl ⇌ CN(C=CP(C)C)CC(=O)O + ClCl | 31.1 | 30.4 |
| CN(CC(=O)O)C(Cl)CP(C)C ⇌ CN(C=CP(C)C)CC(=O)O + Cl | 13.2 | 1.8 |
| N#CC(O)(CN)CN ⇌ NCC(=O)CN + C#N | 15.1 | 2.7 |
| CN=C(CN)CN + O ⇌ NCC(=O)CN + CN | -2.1 | -3.5 |
| O=[N+]([O-])c1ccc(N=CC2CCCCC2)nc1[N+](=O)[O-] + O ⇌ O=[N+]([O-])c1ccc(N=CC2CCCCC2)nc1 + O[N+](=O)[O-] | 19.9 | 18.3 |
| O=[N+]([O-])c1ccc(NCC2CCCCC2)nc1 ⇌ O=[N+]([O-])c1ccc(N=CC2CCCCC2)nc1 + [H][H] | 27.5 | 18.5 |